## Molecules in contact, computed (gas phase, best geometry found, against the relaxed molecules far apart, ±0.4 kJ/mol)

pair	interaction energy (kJ/mol)
CN(C)C with c1ccccc1	-12
O/C=C/C1CC1 with Br	-15
c1ccsc1 with c1ccc2ccccc2c1	-17
ClCN1CC1 with CCO	-17
C#C/C(C)=C/F with CNC	-19
C#C/N=C/C=C with CSC	-20
C=C[C@@H](C)CO with C1CO1	-22
CO[C@@](C)(N)O with C#N	-22
CC#CB(O)O with c1cc[nH]c1	-22
N[C@@H]1C=N1 with c1cc[nH]c1	-32
[O-][N+]#C[SiH3] with CN(C)C	-47
C=C[C@@H](C)CN with CC(=O)O	-49